Computed electron affinities of radicals (isolated molecules, 298.15 K, ±1.9 kJ/mol)

radical: anion, electron affinity (kJ/mol)
[O]CCc1cscn1: [O-]CCc1cscn1, 213.2
[O]CCc1csc(S)n1: [O-]CCc1csc(S)n1, 220.7
[O]CCc1conn1: [O-]CCc1conn1, 243.5
[O]CCc1cnon1: [O-]CCc1cnon1, 251.5
OCCc1csc([S])n1: OCCc1csc([S-])n1, 286.8